Conformers (computed, isolated molecules, atoms numbered as in the SMILES, hydrogens last, ±0.1 kcal/mol)

O=C(C[C@@H]1CCc2c(cccc2OC(F)(F)F)C1)c1ccc[nH]1

conformer,shape,energy above the lowest (kcal/mol)
1,O1-C2-C3-C4 70°; C2-C3-C4-C5 -174°; C11-C12-O13-C14 -78°; C12-O13-C14-F15 -54°; O1-C2-C19-C20 -178°,0.00
2,O1-C2-C3-C4 -10°; C2-C3-C4-C5 -71°; C11-C12-O13-C14 0°; C12-O13-C14-F15 -61°; O1-C2-C19-C20 180°,0.92
3,O1-C2-C3-C4 -25°; C2-C3-C4-C5 -68°; C11-C12-O13-C14 7°; C12-O13-C14-F15 57°; O1-C2-C19-C20 179°,0.92
4,O1-C2-C3-C4 -101°; C2-C3-C4-C5 -179°; C11-C12-O13-C14 -4°; C12-O13-C14-F15 63°; O1-C2-C19-C20 -178°,1.09
5,O1-C2-C3-C4 -99°; C2-C3-C4-C5 -180°; C11-C12-O13-C14 11°; C12-O13-C14-F15 56°; O1-C2-C19-C20 -179°,1.09

CCN(CC(F)F)C1CC1

conformer,shape,energy above the lowest (kcal/mol)
1,C1-C2-N3-C4 72°; C2-N3-C4-C5 -168°; N3-C4-C5-F6 62°; C2-N3-C8-C9 146°,0.00
2,C1-C2-N3-C4 -65°; C2-N3-C4-C5 -159°; N3-C4-C5-F6 -83°; C2-N3-C8-C9 71°,0.73
3,C1-C2-N3-C4 172°; C2-N3-C4-C5 -170°; N3-C4-C5-F6 59°; C2-N3-C8-C9 155°,0.75
4,C1-C2-N3-C4 171°; C2-N3-C4-C5 -168°; N3-C4-C5-F6 156°; C2-N3-C8-C9 154°,1.33
5,C1-C2-N3-C4 -155°; C2-N3-C4-C5 -64°; N3-C4-C5-F6 -58°; C2-N3-C8-C9 -90°,1.41

O=CC(=O)c1cccs1

conformer,shape,energy above the lowest (kcal/mol)
1,O1-C2-C3-O4 180°; C2-C3-C5-C6 1°,0.00
2,O1-C2-C3-O4 -180°; C2-C3-C5-C6 -180°,0.32